Conformers, computed (gas phase, atoms numbered as in the SMILES, hydrogens last, ±0.004 eV):

C=C[C@H](Br)OC/C=C/CCl

{"conformer": "1", "shape": "C1-C2-C3-Br4 121°; C2-C3-O5-C6 -172°; C3-O5-C6-C7 64°; O5-C6-C7-C8 -115°; C7-C8-C9-Cl10 -116°", "delta_e_ev": 0.000}
{"conformer": "2", "shape": "C1-C2-C3-Br4 121°; C2-C3-O5-C6 -170°; C3-O5-C6-C7 170°; O5-C6-C7-C8 124°; C7-C8-C9-Cl10 -116°", "delta_e_ev": 0.039}
{"conformer": "3", "shape": "C1-C2-C3-Br4 -109°; C2-C3-O5-C6 -172°; C3-O5-C6-C7 173°; O5-C6-C7-C8 -3°; C7-C8-C9-Cl10 116°", "delta_e_ev": 0.044}
{"conformer": "4", "shape": "C1-C2-C3-Br4 -108°; C2-C3-O5-C6 -171°; C3-O5-C6-C7 170°; O5-C6-C7-C8 125°; C7-C8-C9-Cl10 -117°", "delta_e_ev": 0.048}
{"conformer": "5", "shape": "C1-C2-C3-Br4 -109°; C2-C3-O5-C6 -166°; C3-O5-C6-C7 80°; O5-C6-C7-C8 7°; C7-C8-C9-Cl10 -117°", "delta_e_ev": 0.054}

C=C[C@H](Br)OC/C=C\CCl

{"conformer": "1", "shape": "C1-C2-C3-Br4 -108°; C2-C3-O5-C6 -171°; C3-O5-C6-C7 71°; O5-C6-C7-C8 -105°; C7-C8-C9-Cl10 116°", "delta_e_ev": 0.000}
{"conformer": "2", "shape": "C1-C2-C3-Br4 121°; C2-C3-O5-C6 -172°; C3-O5-C6-C7 65°; O5-C6-C7-C8 -115°; C7-C8-C9-Cl10 -112°", "delta_e_ev": 0.017}
{"conformer": "3", "shape": "C1-C2-C3-Br4 -108°; C2-C3-O5-C6 -174°; C3-O5-C6-C7 62°; O5-C6-C7-C8 -118°; C7-C8-C9-Cl10 -111°", "delta_e_ev": 0.021}
{"conformer": "4", "shape": "C1-C2-C3-Br4 121°; C2-C3-O5-C6 -171°; C3-O5-C6-C7 171°; O5-C6-C7-C8 135°; C7-C8-C9-Cl10 -125°", "delta_e_ev": 0.086}
{"conformer": "5", "shape": "C1-C2-C3-Br4 122°; C2-C3-O5-C6 -168°; C3-O5-C6-C7 -178°; O5-C6-C7-C8 -110°; C7-C8-C9-Cl10 -111°", "delta_e_ev": 0.088}